**Computed geometry (isolated molecules, Å, at the energy minimum)**

23
C10H11NS
C 0.4272 -0.8564 -0.6494
C -2.5922 1.3637 1.4331
C -0.2599 1.0101 0.8973
H 0.0407 -1.6965 -1.2188
H 0.7698 1.3152 1.0219
H -2.1972 -1.2756 -0.6537
C 1.7542 -0.6294 -0.6904
H -4.4992 1.9775 1.7549
H -0.9737 2.5556 2.1924
H 2.1843 0.2016 -0.1422
N -3.5762 2.0459 2.1494
H -3.9526 -0.0265 0.5240
H 4.3437 -2.9999 -2.9405
C -1.9222 -0.4329 -0.0321
C -0.5734 -0.0837 0.0798
H -3.3424 2.9986 2.3731
C 2.6708 -1.4475 -1.4503
C -1.2452 1.7191 1.5611
S 5.1915 -2.1261 -2.3861
C -2.9176 0.2723 0.6289
C 3.9928 -1.2156 -1.4985
H 2.2509 -2.2814 -2.0036
H 4.4259 -0.3880 -0.9502

Structure: Nc1ccc(/C=C/C=C/S)cc1

23
C10H11NS
H -0.5419 0.0754 -4.0062
H -3.3412 2.1200 -3.0434
H -2.4451 1.5306 -4.3124
H 0.3201 -0.0452 2.1035
C -0.6926 0.2141 -2.9435
H -1.2385 0.6934 0.8407
C 1.1101 -0.5753 1.5836
N -2.7905 1.3503 -3.3847
C -1.8220 0.8943 -2.4901
H -2.8749 1.5685 -0.7428
H 1.1062 -0.8067 -2.4116
C 0.0735 -0.1291 -0.6599
C 0.2337 -0.2849 -2.0397
C -1.0683 0.5516 -0.2176
C -1.9979 1.0519 -1.1112
H 1.8976 -1.2055 -0.2434
C 2.2439 -1.0750 3.7277
H 2.9287 -1.7178 1.8729
C 1.0846 -0.6720 0.2403
S 1.1106 -0.1591 4.7091
H 3.0574 -1.5461 4.2579
H 1.4921 -0.6706 5.8814
C 2.1546 -1.1627 2.3893

Structure: Nc1ccc(/C=C/C=C\S)cc1

24
C10H10N2O2
H 1.7006 -0.6534 -0.8053
C -0.8006 0.4989 -1.2529
C 3.7754 -1.6652 0.5619
C 1.5601 -0.6720 0.2685
C -1.9226 1.0283 -1.8611
C -3.0309 1.4208 -1.0997
H 2.5061 -1.2326 2.1483
C 2.6286 -1.2022 1.0728
H 0.0350 0.2052 -1.8730
H -4.9933 1.9380 -1.1910
C -2.9745 1.2734 0.2873
C -0.7343 0.3410 0.1382
H -1.8193 0.6341 1.9645
N 4.8104 -2.1850 1.4272
O 4.6271 -2.2033 2.6373
C 0.4197 -0.2162 0.8261
O 5.8279 -2.5817 0.8674
C -1.8445 0.7426 0.8878
H 0.3382 -0.2644 1.9077
H 4.0497 -1.7027 -0.4786
N -4.1345 2.0020 -1.7100
H -3.8168 1.5802 0.8933
H -4.2585 1.7686 -2.6801
H -1.9490 1.1454 -2.9366

Structure: Nc1ccc(/C=C/C=C/[N+](=O)[O-])cc1

24
C10H10N2O2
N 1.8036 -3.0316 -3.1863
C 0.4134 -1.2407 -0.2815
H 0.6002 1.3045 -2.4967
C 1.2708 -2.0146 -2.4060
O -2.2630 1.8289 5.2562
C -1.6152 2.4922 3.1915
H 1.4555 -0.5047 -3.9229
H 1.5411 -3.9637 -2.9162
C 0.6808 0.3027 -2.0947
C -0.2114 1.1721 0.0268
H -1.9560 3.4447 3.5571
H 1.7405 -2.8889 -4.1794
C -1.1273 2.3036 1.9531
O -1.3972 0.3202 3.9591
N -1.7624 1.4667 4.1956
C 0.8927 -2.2611 -1.0797
C 1.1606 -0.7148 -2.9031
H -1.1036 3.2061 1.3513
H 0.1291 -1.4653 0.7370
C -0.6452 1.1130 1.3048
H 0.9833 -3.2622 -0.6788
H -0.6461 0.1903 1.8603
H -0.2385 2.1347 -0.4763
C 0.2942 0.0679 -0.7711

Structure: Nc1ccc(/C=C/C=C\[N+](=O)[O-])cc1

24
C10H10N2O2
C -1.5059 0.5057 2.5978
C 0.6822 0.2821 -2.1648
N 0.1681 0.6752 4.3412
H -2.3139 -0.9638 -1.1068
C -0.5952 -0.3953 -2.1289
H -0.5859 0.6764 5.0066
H 0.9423 0.8544 -1.2820
O 0.5820 -1.0858 -4.6423
H 0.9829 0.2054 4.6972
C 0.4031 -0.4724 0.8423
C 0.7534 -0.1813 2.1516
H -2.8727 0.3417 0.9678
H -1.0120 -0.7319 -3.0637
C -0.9009 -0.2689 0.3763
N 1.5043 -0.3094 -4.4247
C -1.8500 0.2004 1.2927
H 2.4808 0.9665 -3.0891
H 1.1442 -0.9037 0.1838
C -1.3119 -0.5641 -0.9962
C 1.5877 0.3694 -3.1513
H 1.7663 -0.3574 2.4898
O 2.3998 -0.0518 -5.2233
H -2.2547 0.8863 3.2801
C -0.1939 0.3223 3.0457

Structure: Nc1ccc(/C=C\C=C/[N+](=O)[O-])cc1